Calculated proton affinities of OCCC1CCSC1 (gas phase, 298.15 K, machine-learned potential, ±1.9 kJ/mol)

ion formed	atom	proton affinity (kJ/mol)
OCCC1CC[SH+]C1	S	873